**Bond dissociation enthalpy by substituent (calculated, isolated molecules, 298.15 K, ±2 kJ/mol)**

substituent	molecule	product	bond dissociation enthalpy (kJ/mol)
carbamoyl	CC(=O)Oc1cccc(C(N)=O)c1	CC(=O)Oc1[c]c(C(N)=O)ccc1 + [H]	464
methoxy	COc1cccc(OC(C)=O)c1	COc1[c]c(OC(C)=O)ccc1 + [H]	472
phenyl	CC(=O)Oc1cccc(-c2ccccc2)c1	CC(=O)Oc1[c]c(-c2ccccc2)ccc1 + [H]	474
hydroxy	CC(=O)Oc1cccc(O)c1	CC(=O)Oc1[c]c(O)ccc1 + [H]	474
cyano	CC(=O)Oc1cccc(C#N)c1	CC(=O)Oc1[c]c(C#N)ccc1 + [H]	481
bromo	CC(=O)Oc1cccc(Br)c1	CC(=O)Oc1[c]c(Br)ccc1 + [H]	485
nitro	CC(=O)Oc1cccc([N+](=O)[O-])c1	CC(=O)Oc1[c]c([N+](=O)[O-])ccc1 + [H]	487
chloro	CC(=O)Oc1cccc(Cl)c1	CC(=O)Oc1[c]c(Cl)ccc1 + [H]	488

substituent	molecule	product	bond dissociation enthalpy (kJ/mol)
vinyl	C=CC1C=CCC=C1	C=C[C]1C=CCC=C1 + [H]	281
4-methylphenyl	Cc1ccc(C2C=CCC=C2)cc1	Cc1ccc([C]2C=CCC=C2)cc1 + [H]	294
dihydroxyboryl	OB(O)C1C=CCC=C1	OB(O)[C]1C=CCC=C1 + [H]	300
oxiranyl	C1=CC(C2CO2)C=CC1	C1=C[C](C2CO2)C=CC1 + [H]	308
allyl	C=CCC1C=CCC=C1	C=CC[C]1C=CCC=C1 + [H]	312
carboxymethyl	O=C(O)CC1C=CCC=C1	O=C(O)C[C]1C=CCC=C1 + [H]	317
cyanomethyl	N#CCC1C=CCC=C1	N#CC[C]1C=CCC=C1 + [H]	318
aminomethyl	NCC1C=CCC=C1	NC[C]1C=CCC=C1 + [H]	318

substituent	molecule	product	bond dissociation enthalpy (kJ/mol)
methylthio	CSc1ccc(C2CO2)cc1	CSc1[c]cc(C2CO2)cc1 + [H]	469
phenyl	c1ccc(-c2ccc(C3CO3)cc2)cc1	[c]1cc(C2CO2)ccc1-c1ccccc1 + [H]	471
H	c1ccc(C2CO2)cc1 (oxiranylbenzene)	[c]1cccc(C2CO2)c1 + [H]	471
amino	Nc1ccc(C2CO2)cc1 ((4-aminophenyl)oxirane)	Nc1[c]cc(C2CO2)cc1 + [H]	474
acetoxy	CC(=O)Oc1ccc(C2CO2)cc1	CC(=O)Oc1[c]cc(C2CO2)cc1 + [H]	476
trifluoromethyl	FC(F)(F)c1ccc(C2CO2)cc1 ((4-(trifluoromethyl)phenyl)oxirane)	FC(F)(F)c1[c]cc(C2CO2)cc1 + [H]	478
chloro	Clc1ccc(C2CO2)cc1 ((4-chlorophenyl)oxirane)	Clc1[c]cc(C2CO2)cc1 + [H]	479
nitro	O=[N+]([O-])c1ccc(C2CO2)cc1 ((4-nitrophenyl)oxirane)	O=[N+]([O-])c1[c]cc(C2CO2)cc1 + [H]	483